# Tautomers, computed (isolated molecules, 298.15 K, ±0.3 kcal/mol)

tautomer A: tautomer B, ΔH (A to B) (kcal/mol), ΔG (A to B) (kcal/mol)
C#CCC(C)=N: C#CC=C(C)N, -4.8, -4.4
C#CCC(C)=N: C#CCC(=C)N, 3.2, 3.7
C#CCOC(=O)CC(C)C: C#CCOC(O)=CC(C)C, 26.2, 26.1